## Calculated reaction enthalpies from bond strengths (isolated molecules, 298.15 K, bond dissociation enthalpies in kcal/mol, ±0.4 kcal/mol)

C#CCOCC#C + hydrogen, [H][H] -> propyne, C#CC + hydroxymethylacetylene, C#CCO
Broken: C-O in C#CCOCC#C 73.6, H-H in hydrogen, [H][H] 104.1
Formed: C-H in propyne, C#CC 91.5, O-H in hydroxymethylacetylene, C#CCO 106.3
ΔH = 177.7 - 197.8 = -20.1 kcal/mol